A distorted molecule: computed positions (Å), displacements from the relaxed shape (Å), forces (eV/Å, ±0.009) and work on the way back, half of force times distance (eV); atoms in the order of the SMILES, hydrogens last

## NC(=O)[C@H]1C(=O)NC(=O)[C@H]1c1ccccc1

atom x y z dx dy dz Fx Fy Fz work
N1 -2.977 0.059 0.311 0.058 0.028 0.002 -1.692 -2.137 -1.588 0.081
C2 -1.897 0.264 1.037 0.031 0.040 -0.015 0.007 0.100 0.749 0.004
O3 -1.685 1.312 1.605 -0.032 0.050 -0.015 0.602 0.379 0.276 0.002
C4 -0.965 -0.905 1.241 0.033 0.070 0.045 -0.993 -1.870 -1.999 0.127
C5 -1.068 -2.156 0.343 0.108 0.010 0.078 -7.754 -0.963 -3.823 0.573
O6 -2.183 -2.619 -0.273 0.018 -0.014 -0.068 5.333 2.065 3.290 0.078
N7 0.125 -2.692 0.136 0.052 0.016 0.056 -0.727 -4.367 -2.186 0.115
C8 1.122 -1.992 0.631 0.011 -0.034 0.002 1.675 3.007 1.786 0.040
O9 2.281 -2.286 0.658 0.020 0.016 -0.005 0.410 -0.217 -0.074 -0.003
C10 0.462 -0.639 1.133 -0.039 0.004 0.026 3.340 0.714 0.472 0.058
C11 0.832 0.433 0.137 -0.022 0.002 0.037 0.704 2.089 -1.814 0.039
C12 0.273 0.459 -1.170 -0.018 0.018 0.006 -0.060 -1.495 1.083 0.010
C13 0.632 1.426 -2.123 -0.020 0.009 -0.027 1.532 0.043 3.501 0.062
C14 1.558 2.385 -1.789 -0.026 -0.005 -0.036 0.696 -0.489 2.163 0.047
C15 2.192 2.362 -0.486 0.041 -0.020 -0.001 -1.110 1.600 -3.319 0.037
C16 1.804 1.506 0.427 0.016 0.099 -0.009 -1.951 -5.075 2.563 0.278
H17 -3.283 -0.872 -0.040 -0.038 0.009 0.025 0.995 0.903 0.481 0.009
H18 -3.670 0.765 0.262 0.035 -0.012 -0.003 -0.230 0.777 0.152 0.009
H19 -1.176 -1.360 2.161 0.027 0.012 -0.034 -0.465 -0.193 1.797 0.038
H20 0.270 -3.622 -0.382 0.045 -0.049 0.033 -0.477 2.062 1.103 0.043
H21 0.899 -0.393 2.110 -0.024 -0.012 0.038 0.062 -0.012 -0.366 0.008
H22 -0.418 -0.377 -1.477 0.019 -0.071 -0.011 0.610 1.078 0.289 0.034
H23 0.210 1.399 -3.028 0.005 -0.018 0.052 -1.529 -0.019 -3.269 0.089
H24 1.837 3.181 -2.415 -0.027 0.032 0.054 0.186 0.660 -1.029 0.020
H25 2.852 3.126 -0.199 -0.022 -0.011 0.010 0.949 0.852 -0.028 0.015
H26 2.278 1.399 1.406 0.053 -0.008 -0.020 -0.113 0.508 -0.212 0.003

Sum of the work: 1.815 eV. Energy above the relaxed shape: 1.872 eV